Computed molecules in contact (gas phase, best geometry found, against the relaxed molecules far apart, ±0.1 kcal/mol)

{"pair": "O=[N+]([O-])CO[SiH3] with S", "energy_gained_on_contact_kcal_per_mol": 3.9, "closest_contact": "O···H 2.77 Å"}